Tautomers (calculated, isolated molecules, 298.15 K, ±0.5 kcal/mol)

tautomer A: tautomer B, ΔH (A to B) (kcal/mol), ΔG (A to B) (kcal/mol)
- C=CCC=NC(=O)CNC(C)=O: C=CCC=NC(=O)CNC(=C)O, 25.2, 25.7
- C=CCC=NC(=O)CNC(C)=O: C=CCC=NC(O)=CN=C(C)O, 18.8, 18.9
- C=CCC=NC(=O)CNC(C)=O: C=CCC=NC(O)=CNC(=C)O, 38.1, 38.3
- C=CCC=NC(=O)CNC(C)=O: C=CCC=NC(O)=CNC(C)=O, 8.5, 9.0
- CC(=O)C=CC(F)F: C=C(O)C=CC(F)F, 8.7, 9.2
- CC(=O)C1CCCCC1C(C)=O: CC(=O)C1CCCCC1=C(C)O, 13.5, 12.9
- CC(=O)C1CCCCC1C(C)=O: C=C(O)C1CCCCC1=C(C)O, 25.8, 26.6
- CC(=O)C1CCCCC1C(C)=O: C=C(O)C1CCCCC1C(C)=O, 13.1, 13.2
- CC(=O)C1CCCCC1C(C)=O: C=C(O)C1CCCCC1C(=C)O, 25.5, 26.8